**Computed geometry (gas phase, Å, at the energy minimum)**

21
C11H10
C -2.3276 0.1407 1.1025
C -0.4694 -0.2561 -0.3945
H -1.1972 -1.6831 1.0285
C -2.4915 1.4162 0.5770
H 2.7527 -1.0151 -1.4678
H 2.8941 2.0739 1.4936
H -1.7641 2.8510 -0.8461
C -0.6424 1.0268 -0.9171
C 1.3936 -2.0350 -0.0424
C -1.3214 -0.6900 0.6179
H -2.9806 -0.2087 1.8899
H 0.0261 1.3761 -1.6929
C 0.6022 -1.1358 -0.9371
H 1.6861 -3.0063 -0.4098
H -3.2709 2.0631 0.9535
C 2.6653 1.2402 0.8780
C 2.4034 0.2918 0.1806
H 0.4243 -1.5045 -1.9392
C 2.0657 -0.8268 -0.6557
H 1.1972 -1.9759 1.0176
C -1.6457 1.8576 -0.4366
SMILES: C#C[C@H]1C[C@H]1c1ccccc1

21
C11H10
H -1.5799 1.2211 0.4024
C 0.9752 3.0420 -2.9976
C -1.6052 -1.4715 2.4633
C 0.0165 -0.1987 0.5709
H -3.0148 0.1001 2.0727
H 1.4172 -1.7731 0.9574
H -2.2333 -1.9654 3.1908
C 0.3748 0.7557 -1.8131
H 1.5134 1.2845 -0.0153
C -1.2370 0.3206 0.8949
H 2.4625 0.0056 -1.9092
H -0.0097 -2.8978 2.6318
C 0.8924 0.4938 -0.4163
C -2.0440 -0.3111 1.8342
C 1.4722 -0.2587 -1.5732
H 1.2192 3.9588 -3.4726
H 1.2002 -1.2982 -1.6793
C -0.3564 -1.9954 2.1482
C 0.6928 1.9979 -2.4632
C 0.4476 -1.3622 1.2068
H -0.6035 0.3519 -2.0334
SMILES: C#C[C@H]1C[C@@H]1c1ccccc1

15
C4H9NS
H 2.0324 -3.2198 -1.7087
C 0.4696 0.3517 -0.2949
H -2.2151 1.9042 1.2655
H 1.5075 0.6415 -0.4915
C -0.2444 1.4354 0.4921
H -0.0155 0.2137 -1.2697
H 0.2435 1.5329 1.4630
H 0.9952 -2.8703 0.4003
H -0.1189 2.3863 -0.0284
N 0.4589 -0.9077 0.4367
C 0.9759 -1.9185 -0.1179
H -1.8511 0.1786 1.1920
C -1.7224 1.1302 0.6793
S 1.7131 -1.9232 -1.7330
H -2.2287 1.0651 -0.2847
SMILES: CCC/N=C\S

20
C8H10OS
H 1.3541 -1.0341 2.6274
S 0.0499 0.6907 3.5006
H -0.4889 1.8490 -3.2432
O -0.5675 -1.7979 2.6808
H -0.7983 0.1865 -3.7288
H 2.1882 0.4512 0.8599
C 1.1746 0.6291 -1.0202
H -0.6398 -1.8701 3.6353
C -1.0517 -0.2411 -1.0987
H -1.0949 1.0721 2.9212
H -1.9628 -0.4462 -1.6460
H -1.7796 -1.1283 0.7197
H 2.0149 1.1093 -1.5048
C 0.0067 0.3918 -1.7463
C 0.3233 -0.7463 2.4023
C 0.2091 -0.3739 0.9515
C -0.9569 -0.6233 0.2358
C 1.2758 0.2529 0.3117
C -0.1115 0.8274 -3.1793
H 0.8554 0.8012 -3.6787
SMILES: Cc1ccc([C@H](O)S)cc1

24
C8H14FP
H 3.3064 1.8253 -0.4427
H -0.2364 1.9275 -1.2391
H 1.7375 -1.0052 1.9441
C -2.2476 1.2494 -0.7350
P 1.7487 0.0036 -0.2674
H 2.0340 1.9913 -1.6445
C 2.2319 1.7394 -0.6039
H -2.5885 -2.2527 0.4018
H 0.2511 -2.5540 -0.8045
C -1.7672 -1.8804 -0.1919
H 1.7144 2.4470 0.0452
H -0.2877 -3.2107 0.8085
C -0.3996 -2.4504 0.0509
H -2.0186 -1.6100 -1.2067
H 1.6474 0.7658 2.0757
C -0.0719 0.1145 -0.1861
C -0.7215 -1.0469 0.4987
H -0.8464 -0.9256 1.5680
C -0.7630 1.1220 -0.7415
F -2.7377 1.1440 -2.0402
H 3.1842 -0.0346 1.6820
H -2.5501 2.2300 -0.3674
C 2.1049 -0.0648 1.5368
H -2.7242 0.4754 -0.1408
SMILES: CP(C)/C(=C/CF)C1CC1

24
C8H14FP
H 2.0321 0.2276 -1.1125
H -2.4550 1.7763 -0.1602
H -2.8903 1.0624 -1.7098
H -1.2664 1.7332 -1.4833
C -0.1058 -0.0792 0.6205
C -0.3817 -2.2243 1.9301
H 2.3674 2.3477 1.1184
H 0.0580 2.0703 0.3633
H 2.5857 0.5514 1.2844
H 1.8512 2.0292 -1.3369
C 2.0829 1.3626 0.7821
H -0.2190 -1.9948 -1.7612
C 0.6587 1.1707 0.3501
H 0.2023 -3.0688 1.5606
C -2.0763 1.1904 -0.9967
H -1.3958 -2.2899 1.5409
C 0.2682 -0.9272 1.5908
H -0.0042 -0.3231 -2.3248
H 1.1341 -0.6915 2.2008
F -0.4365 -2.3510 3.3159
P -1.5689 -0.4774 -0.4207
C -0.7259 -1.0505 -1.9545
C 1.7670 1.1791 -0.6763
H -1.4819 -1.2229 -2.7207
SMILES: CP(C)/C(=C\CF)C1CC1